## Computed vibrations (isolated molecules, harmonic)

### N#Cc1ccc([C@H]2C[C@@H]2/C=C/N)cc1, C12H12N2

Harmonic vibrations (cm^-1): 39, 46, 68, 116, 128, 167, 177, 229, 269, 334, 344, 401, 408, 409, 474, 494, 552, 557, 605, 654, 654, 693, 739, 808, 815, 836, 850, 870, 894, 927, 969, 974, 987, 1000, 1038, 1049, 1071, 1104, 1113, 1137, 1146, 1199, 1221, 1227, 1241, 1250, 1312, 1334, 1336, 1361, 1379, 1431, 1453, 1504, 1552, 1608, 1657, 1660, 1735, 2278, 3129, 3139, 3147, 3170, 3180, 3184, 3185, 3207, 3208, 3236, 3563, 3669
Zero-point energy: 132.8 kcal/mol
Entropy at 298.15 K (vibrations below 60 cm^-1 counted as 60): 472.7 J/(mol K)
Rotational constants (GHz): 2.963, 0.239, 0.233

### N#Cc1ccc(/C=C\C2CC2)cc1, C12H11N

Harmonic vibrations (cm^-1): 36, 49, 79, 124, 147, 198, 244, 282, 317, 410, 417, 419, 530, 548, 576, 625, 658, 708, 736, 769, 780, 822, 836, 857, 866, 899, 921, 966, 981, 989, 995, 1039, 1052, 1080, 1128, 1141, 1147, 1197, 1206, 1218, 1224, 1230, 1277, 1317, 1341, 1353, 1433, 1465, 1475, 1512, 1547, 1599, 1656, 1692, 2278, 3138, 3146, 3150, 3164, 3185, 3189, 3197, 3209, 3212, 3233, 3247
Zero-point energy: 122.2 kcal/mol
Entropy at 298.15 K (vibrations below 60 cm^-1 counted as 60): 445.6 J/(mol K)
Rotational constants (GHz): 2.125, 0.358, 0.322

### N#Cc1ccc(/C=C/[C@H]2C[C@@H]2C(F)(F)F)cc1, C13H10F3N

Harmonic vibrations (cm^-1): 20, 32, 41, 64, 89, 117, 138, 159, 187, 234, 286, 293, 385, 400, 407, 421, 464, 478, 541, 550, 556, 562, 599, 651, 658, 731, 746, 800, 819, 848, 850, 878, 885, 930, 957, 974, 989, 992, 1021, 1038, 1084, 1091, 1111, 1131, 1147, 1187, 1197, 1198, 1225, 1229, 1241, 1298, 1299, 1329, 1335, 1354, 1373, 1442, 1462, 1520, 1547, 1604, 1657, 1704, 2280, 3151, 3157, 3163, 3166, 3184, 3196, 3197, 3211, 3212, 3255
Zero-point energy: 125.4 kcal/mol
Entropy at 298.15 K (vibrations below 60 cm^-1 counted as 60): 521.0 J/(mol K)
Rotational constants (GHz): 1.823, 0.133, 0.128

### N#Cc1ccc(/C=C\[C@H]2C[C@@H]2C(F)(F)F)cc1, C13H10F3N

Harmonic vibrations (cm^-1): 24, 33, 46, 77, 101, 121, 132, 185, 200, 261, 268, 314, 384, 405, 412, 417, 462, 521, 544, 550, 572, 584, 637, 653, 664, 707, 760, 767, 805, 823, 853, 855, 892, 929, 968, 979, 991, 996, 1019, 1040, 1067, 1091, 1111, 1130, 1144, 1187, 1196, 1197, 1209, 1225, 1238, 1256, 1297, 1318, 1342, 1355, 1429, 1444, 1465, 1517, 1546, 1601, 1657, 1689, 2279, 3146, 3149, 3157, 3166, 3185, 3192, 3202, 3210, 3218, 3252
Zero-point energy: 125.5 kcal/mol
Entropy at 298.15 K (vibrations below 60 cm^-1 counted as 60): 514.9 J/(mol K)
Rotational constants (GHz): 1.098, 0.184, 0.168

### N#Cc1ccc(/C=C/[C@H]2C[C@H]2C(N)=O)cc1, C13H12N2O

Harmonic vibrations (cm^-1): 18, 34, 53, 60, 97, 132, 147, 192, 218, 236, 264, 283, 317, 377, 406, 435, 464, 490, 514, 553, 557, 579, 630, 657, 728, 733, 750, 800, 828, 838, 850, 862, 881, 896, 936, 974, 989, 1002, 1012, 1037, 1075, 1083, 1125, 1126, 1132, 1182, 1197, 1222, 1226, 1248, 1288, 1299, 1320, 1330, 1348, 1416, 1447, 1454, 1492, 1548, 1604, 1629, 1656, 1700, 1756, 2278, 3140, 3150, 3163, 3176, 3183, 3188, 3198, 3209, 3212, 3251, 3609, 3749
Zero-point energy: 139.0 kcal/mol
Entropy at 298.15 K (vibrations below 60 cm^-1 counted as 60): 515.1 J/(mol K)
Rotational constants (GHz): 1.393, 0.195, 0.181

### N#Cc1ccc(/C=C/[C@H]2C[C@@H]2C(N)=O)cc1, C13H12N2O

Harmonic vibrations (cm^-1): 19, 33, 50, 52, 93, 127, 154, 163, 169, 218, 253, 284, 319, 374, 406, 424, 467, 485, 511, 552, 558, 572, 620, 657, 726, 737, 759, 802, 825, 847, 853, 868, 894, 909, 965, 972, 987, 988, 999, 1038, 1076, 1081, 1114, 1129, 1142, 1184, 1197, 1222, 1228, 1241, 1272, 1295, 1319, 1331, 1346, 1398, 1443, 1455, 1496, 1548, 1604, 1629, 1657, 1702, 1760, 2279, 3140, 3148, 3151, 3172, 3182, 3184, 3194, 3210, 3211, 3251, 3610, 3751
Zero-point energy: 138.8 kcal/mol
Entropy at 298.15 K (vibrations below 60 cm^-1 counted as 60): 519.9 J/(mol K)
Rotational constants (GHz): 1.973, 0.155, 0.153